# Calculated conformers (gas phase, atoms numbered as in the SMILES, hydrogens last, from a machine-learned potential, ±0.4 kJ/mol)

## C#Cc1cc(OC)c(C=O)o1

| conformer | shape | relative energy (kJ/mol) |
| --- | --- | --- |
| 1 | C4-C5-O6-C7 161°; C5-C8-C9-O10 -4° | 0.00 |
| 2 | C4-C5-O6-C7 -180°; C5-C8-C9-O10 0° | 0.14 |
| 3 | C4-C5-O6-C7 0°; C5-C8-C9-O10 -180° | 0.63 |

## C#Cc1oc(-c2ccccc2)cc1NC(C)=O

| conformer | shape | relative energy (kJ/mol) |
| --- | --- | --- |
| 1 | O4-C5-C6-C7 0°; C12-C13-N14-C15 1°; C13-N14-C15-C16 178° | 0.00 |
| 2 | O4-C5-C6-C7 180°; C12-C13-N14-C15 1°; C13-N14-C15-C16 -1° | 15.19 |
| 3 | O4-C5-C6-C7 176°; C12-C13-N14-C15 114°; C13-N14-C15-C16 -1° | 15.81 |
| 4 | O4-C5-C6-C7 175°; C12-C13-N14-C15 -129°; C13-N14-C15-C16 179° | 20.60 |